Calculated positions (Å) and forces (eV/Å, ±0.009), one bond to hydrogen stretched or pressed. Atoms in the order of the SMILES, hydrogens last

| molecule | bond | relaxed length (Å) | length (Å) | force on H, away from its neighbour (eV/Å) | energy above the relaxed shape (eV) |
| --- | --- | --- | --- | --- | --- |
| CC(=O)C[C@@H](C)CC=O | C6–H17 | 1.089 | 1.199 | -2.628 | 0.158 |
| C/N=C\N | C3–H8 | 1.085 | 1.302 | -4.058 | 0.541 |
| O=C(/C=C\CCl)C[C@@H]1CO1 | C9–H19 | 1.082 | 1.299 | -4.059 | 0.540 |

**CC(=O)C[C@@H](C)CC=O**

| atom | x (Å) | y (Å) | z (Å) | Fx (eV/Å) | Fy (eV/Å) | Fz (eV/Å) |
| --- | --- | --- | --- | --- | --- | --- |
| C1 | -1.913 | 1.478 | -1.501 | 0.001 | -0.037 | 0.012 |
| C2 | -0.982 | 1.264 | -0.341 | 0.013 | 0.024 | -0.008 |
| O3 | -0.365 | 2.176 | 0.167 | -0.013 | -0.020 | -0.007 |
| C4 | -0.850 | -0.160 | 0.165 | -0.001 | 0.003 | -0.016 |
| C5 | 0.436 | -0.428 | 0.939 | -0.123 | 0.020 | 0.059 |
| C6 | 0.287 | -1.644 | 1.844 | -1.706 | 0.344 | 1.542 |
| C7 | 1.614 | -0.649 | -0.024 | 0.000 | -0.043 | -0.015 |
| C8 | 1.792 | 0.489 | -0.988 | 0.002 | 0.020 | 0.014 |
| O9 | 1.416 | 0.445 | -2.138 | 0.003 | -0.002 | 0.004 |
| H10 | -2.845 | 0.931 | -1.359 | 0.006 | 0.004 | 0.000 |
| H11 | -1.428 | 1.077 | -2.393 | 0.006 | -0.001 | -0.002 |
| H12 | -2.106 | 2.536 | -1.638 | -0.008 | 0.026 | 0.000 |
| H13 | -1.719 | -0.327 | 0.812 | 0.012 | -0.001 | 0.003 |
| H14 | -0.956 | -0.853 | -0.674 | -0.003 | 0.007 | 0.014 |
| H15 | 0.641 | 0.452 | 1.550 | 0.008 | 0.003 | 0.000 |
| H16 | 0.055 | -2.536 | 1.259 | -0.078 | 0.015 | 0.061 |
| H17 | -0.597 | -1.481 | 2.637 | 1.943 | -0.372 | -1.730 |
| H18 | 1.206 | -1.835 | 2.397 | -0.073 | 0.015 | 0.062 |
| H19 | 2.531 | -0.769 | 0.556 | 0.010 | 0.000 | 0.008 |
| H20 | 1.441 | -1.556 | -0.606 | 0.005 | 0.004 | 0.007 |
| H21 | 2.262 | 1.404 | -0.591 | -0.004 | -0.009 | -0.006 |

**C/N=C\N**

| atom | x (Å) | y (Å) | z (Å) | Fx (eV/Å) | Fy (eV/Å) | Fz (eV/Å) |
| --- | --- | --- | --- | --- | --- | --- |
| C1 | 0.691 | 1.120 | -0.402 | 0.001 | 0.029 | 0.050 |
| N2 | 0.508 | -0.177 | -1.031 | -0.244 | -0.437 | 0.072 |
| C3 | -0.238 | -0.997 | -0.407 | -0.410 | -2.988 | -1.552 |
| N4 | -0.922 | -0.776 | 0.771 | -0.034 | -0.277 | -0.196 |
| H5 | 1.190 | 1.034 | 0.571 | -0.004 | -0.003 | -0.009 |
| H6 | 1.312 | 1.743 | -1.037 | 0.006 | -0.010 | -0.012 |
| H7 | -0.263 | 1.633 | -0.246 | -0.010 | 0.007 | -0.005 |
| H8 | -0.455 | -2.169 | -0.930 | 0.645 | 3.643 | 1.667 |
| H9 | -1.246 | -1.585 | 1.266 | -0.003 | -0.003 | -0.011 |
| H10 | -0.613 | -0.020 | 1.356 | 0.053 | 0.038 | -0.004 |

**O=C(/C=C\CCl)C[C@@H]1CO1**

| atom | x (Å) | y (Å) | z (Å) | Fx (eV/Å) | Fy (eV/Å) | Fz (eV/Å) |
| --- | --- | --- | --- | --- | --- | --- |
| O1 | 1.579 | 0.327 | 1.074 | 0.033 | 0.014 | 0.024 |
| C2 | 0.728 | 0.003 | 0.265 | -0.042 | -0.020 | -0.021 |
| C3 | -0.149 | 0.984 | -0.408 | 0.001 | -0.017 | 0.002 |
| C4 | 0.082 | 2.303 | -0.425 | 0.016 | 0.012 | 0.008 |
| C5 | 1.234 | 2.999 | 0.222 | 0.008 | -0.001 | -0.009 |
| Cl6 | 1.571 | 4.541 | -0.620 | 0.003 | 0.005 | -0.004 |
| C7 | 0.492 | -1.456 | -0.076 | 0.036 | 0.009 | 0.017 |
| C8 | -0.797 | -1.942 | 0.529 | 0.125 | -0.053 | -0.141 |
| C9 | -1.613 | -2.957 | -0.133 | 1.122 | -1.046 | -3.256 |
| O10 | -1.994 | -1.578 | -0.166 | -0.022 | -0.264 | -0.055 |
| H11 | -1.016 | 0.589 | -0.921 | 0.001 | 0.000 | 0.000 |
| H12 | -0.618 | 2.944 | -0.946 | -0.010 | 0.008 | -0.003 |
| H13 | 2.141 | 2.407 | 0.206 | -0.009 | 0.001 | -0.004 |
| H14 | 1.010 | 3.249 | 1.256 | -0.004 | -0.002 | 0.010 |
| H15 | 0.438 | -1.583 | -1.159 | -0.014 | -0.005 | 0.018 |
| H16 | 1.328 | -2.032 | 0.320 | -0.020 | 0.009 | -0.006 |
| H17 | -0.877 | -1.849 | 1.607 | 0.010 | -0.013 | 0.026 |
| H18 | -2.260 | -3.592 | 0.458 | 0.008 | -0.092 | -0.186 |
| H19 | -1.214 | -3.439 | -1.271 | -1.239 | 1.456 | 3.581 |